## Computed geometry (isolated molecules, Å, at the energy minimum)

27
C8H16O3
H -0.432 -0.745 2.897
H 1.416 1.137 -3.212
C -0.858 0.195 0.339
C -0.019 -0.981 0.797
C 0.354 -2.707 2.607
H 0.037 -3.016 3.607
H 1.470 3.503 -3.747
H -1.529 -1.829 2.067
C 1.269 3.167 -2.740
C -0.459 0.725 -1.029
H 1.025 -0.670 0.881
H -0.525 -0.101 -1.748
O 0.307 -3.808 1.710
O -2.210 -0.236 0.296
H -0.607 -4.088 1.635
H -1.157 2.170 -2.137
H 1.105 3.924 -1.984
H 1.670 0.568 -0.801
C -0.481 -1.531 2.138
H -0.065 -1.767 0.042
H -2.695 0.448 -0.174
H -0.760 1.022 1.056
C 1.246 1.870 -2.430
H 0.994 2.134 -0.326
H 1.406 -2.428 2.665
O -1.440 1.709 -1.343
C 0.940 1.334 -1.067

Structure: C=CC[C@H](O)[C@@H](O)CCCO

24
C7H14O3
H 0.325 -1.654 1.610
H 1.359 2.691 -0.018
C 2.395 1.603 -2.179
H -0.046 -0.782 -0.677
H -2.350 -0.262 -0.143
H -1.076 -0.752 2.184
H -3.318 -1.768 1.402
C 0.660 1.955 -0.415
O 1.823 0.226 0.840
H 0.422 0.935 -2.362
H -1.574 -3.180 1.704
H -1.162 -2.902 0.014
H 2.261 0.147 -0.014
H 2.710 1.210 -3.135
C 0.556 0.819 0.605
O -1.656 0.408 -0.146
H 3.131 2.137 -1.591
C -0.651 -1.266 1.316
H -0.320 2.419 -0.513
H 0.238 1.240 1.560
C 1.140 1.464 -1.745
C -0.450 -0.254 0.199
O -2.874 -2.009 0.587
C -1.543 -2.426 0.917

Structure: C=CC[C@H](O)[C@H](O)CCO

24
C7H14O3
H -0.323 2.491 -3.127
C -1.193 -1.699 2.470
H -1.463 -1.322 3.455
C 0.567 0.052 -0.532
C -0.020 1.459 -0.593
H -0.066 -3.117 1.836
O -0.426 -2.863 2.692
H 1.800 2.663 -0.927
H -2.124 -1.939 1.943
H 1.552 0.078 -0.051
C -0.439 -0.622 1.701
H 1.286 3.400 -3.180
H -1.011 1.406 -1.048
H 0.552 -0.501 2.146
C 0.866 2.364 -1.392
O 0.688 -0.496 -1.841
H 1.109 0.160 -2.403
C -0.305 -0.935 0.224
O 0.260 -2.237 0.100
H -1.299 -0.931 -0.242
H -0.976 0.322 1.810
H 0.492 -2.350 -0.826
H -0.126 1.848 0.420
C 0.600 2.768 -2.635

Structure: C=CC[C@H](O)[C@@H](O)CCO

26
C7H14O4S
C -3.502 0.781 1.907
H -3.049 2.402 0.668
C 1.134 -0.537 0.247
H -4.552 1.023 1.985
H 1.799 -3.081 -1.197
H 2.098 1.566 -0.828
C -0.955 0.720 -0.401
O 3.340 -1.837 0.755
H 0.495 -1.409 0.381
S 2.718 -1.105 -0.307
H 3.313 -2.565 -1.991
C 2.349 -2.240 -1.608
H 1.339 -0.081 1.216
O 1.165 1.725 -0.639
H -0.604 2.126 1.167
H -1.302 1.473 -1.116
H -0.901 0.474 1.735
H -3.149 -0.087 2.450
H 0.553 0.079 -1.730
C 0.515 0.478 -0.710
C -2.664 1.535 1.195
C -1.210 1.233 1.014
O -1.610 -0.518 -0.629
H 1.784 -1.737 -2.388
O 3.403 0.022 -0.891
H -2.505 -0.438 -0.285

Structure: C=CC[C@H](O)[C@@H](O)CS(C)(=O)=O

30
C12H15ClO2
H -0.359 3.544 2.475
H -1.577 1.869 -3.545
H 0.584 -2.713 1.864
O 1.009 -1.995 2.344
H -1.188 -1.872 -0.438
H -0.782 -1.136 2.900
C -0.818 -0.061 -4.084
H 1.233 2.815 1.882
O -0.955 -1.918 0.494
C 0.415 -1.230 -2.395
H -0.655 1.765 -1.250
C 0.733 -0.256 -0.087
H 1.550 -0.973 -0.011
C 0.293 2.685 2.405
H -0.983 1.430 3.478
C -0.102 -1.180 -3.686
Cl -1.461 0.016 -5.689
C 0.226 -0.177 -1.500
C 0.108 -0.905 2.301
H 0.051 -1.995 -4.378
H -1.149 0.105 0.890
C 0.821 0.290 2.914
C -0.500 0.936 -1.930
H 1.107 0.721 0.220
H 1.109 -0.000 3.926
H 0.981 -2.097 -2.082
H 1.742 0.485 2.365
C -0.378 -0.673 0.876
C -1.021 1.004 -3.215
C -0.034 1.517 2.956

Structure: C=CC[C@H](O)[C@H](O)Cc1ccc(Cl)cc1

30
C12H15ClO2
H -1.122 1.566 -0.234
C -0.420 -3.055 -0.203
C 1.475 2.123 1.310
C 2.500 3.188 1.081
H -0.975 -5.031 0.456
C 0.126 -0.721 -0.965
C 1.269 1.286 0.050
H 0.520 2.566 1.594
C -3.101 -2.733 -0.846
H -2.546 -0.772 -1.494
Cl -3.768 -5.215 -0.014
H 1.329 2.933 -0.983
H 2.978 5.216 0.740
O 0.849 2.100 -1.039
C -2.647 -3.923 -0.295
H 1.792 1.457 2.116
H 1.193 4.839 1.042
H 2.206 0.778 -0.207
C -0.845 -1.847 -0.756
H -4.145 -2.618 -1.093
C 0.175 0.238 0.228
H 0.626 -3.190 0.044
H 3.530 2.864 0.978
C 2.209 4.483 0.939
H 0.381 -0.333 1.136
C -1.310 -4.096 0.031
H -0.137 -0.145 -1.854
O -1.072 0.872 0.433
H 1.127 -1.126 -1.125
C -2.195 -1.703 -1.072

Structure: C=CC[C@H](O)[C@@H](O)Cc1ccc(Cl)cc1